**Computed enthalpies of homolysis (isolated molecules, 298.15 K, machine-learned potential, ±0.02 eV)**

CSC(O)C(=O)OCS(C)(=O)=O:

bond,radicals formed,enthalpy of homolysis (eV)
O-H,CSC([O])C(=O)OCS(C)(=O)=O + hydrogen atom ([H]),4.519
C-H,[CH2]S(=O)(=O)COC(=O)C(O)SC + hydrogen atom ([H]),4.513
C-O,CSC(O)[C]=O + CS(=O)(=O)C[O],4.340
C-H,CSC(O)C(=O)O[CH]S(C)(=O)=O + hydrogen atom ([H]),4.322
C-H,[CH2]SC(O)C(=O)OCS(C)(=O)=O + hydrogen atom ([H]),4.137
C-C,CS[CH]O + CS(=O)(=O)CO[C]=O,3.748
C-O,CSC(O)C([O])=O + [CH2]S(C)(=O)=O,3.628
C-H,CS[C](O)C(=O)OCS(C)(=O)=O + hydrogen atom ([H]),3.526
C-O,CS[CH]C(=O)OCS(C)(=O)=O + hydroxyl radical ([OH]),3.492
C-S,methyl radical ([CH3]) + CS(=O)(=O)COC(=O)C(O)[S],3.263
C-S,CSC(O)C(=O)OC[S](=O)=O + methyl radical ([CH3]),3.098
C-S,[CH2]OC(=O)C(O)SC + C[S](=O)=O,2.886
C-S,C[S] + CS(=O)(=O)COC(=O)[CH]O,2.493

CSCOC(=O)C(C)O:

bond,radicals formed,enthalpy of homolysis (eV)
O-H,CSCOC(=O)C(C)[O] + hydrogen atom ([H]),4.781
C-H,[CH2]C(O)C(=O)OCSC + hydrogen atom ([H]),4.486
C-O,CSC[O] + CC(O)[C]=O,4.265
C-H,CS[CH]OC(=O)C(C)O + hydrogen atom ([H]),4.169
C-H,[CH2]SCOC(=O)C(C)O + hydrogen atom ([H]),4.113
C-C,CSCO[C]=O + C[CH]O,3.905
C-O,C[CH]C(=O)OCSC + hydroxyl radical ([OH]),3.878
C-O,[CH2]SC + CC(O)C([O])=O,3.612
C-H,CSCOC(=O)[C](C)O + hydrogen atom ([H]),3.582
C-C,CSCOC(=O)[CH]O + methyl radical ([CH3]),3.311
C-S,methyl radical ([CH3]) + CC(O)C(=O)OC[S],3.201
C-S,C[S] + [CH2]OC(=O)C(C)O,3.146

CSCOC(=O)C(O)C#N:

bond,radicals formed,enthalpy of homolysis (eV)
O-H,CSCOC(=O)C([O])C#N + hydrogen atom ([H]),4.898
C-O,CSC[O] + N#CC(O)[C]=O,4.384
C-C,CSCOC(=O)[CH]O + [C]#N,4.306
C-H,CS[CH]OC(=O)C(O)C#N + hydrogen atom ([H]),4.179
C-H,[CH2]SCOC(=O)C(O)C#N + hydrogen atom ([H]),4.172
C-O,[CH2]SC + N#CC(O)C([O])=O,3.793
C-O,CSCOC(=O)[CH]C#N + hydroxyl radical ([OH]),3.636
C-H,CSCOC(=O)[C](O)C#N + hydrogen atom ([H]),3.487
C-C,CSCO[C]=O + N#C[CH]O,3.406
C-S,methyl radical ([CH3]) + N#CC(O)C(=O)OC[S],3.261
C-S,C[S] + [CH2]OC(=O)C(O)C#N,3.216